Bond dissociation enthalpy by substituent, calculated (gas phase, 298.15 K, ±0.03 eV):

| substituent | molecule | product | bond dissociation enthalpy (eV) |
| --- | --- | --- | --- |
| H | CC(=O)CCCCCl | [CH2]CC(C)=O + [CH2]CCl | 3.862 |
| carboxymethyl | CC(=O)CCCC(Cl)CC(=O)O | [CH2]CC(C)=O + [CH2]C(Cl)CC(=O)O | 3.886 |
| methyl | CC(=O)CCCC(C)Cl | [CH2]CC(C)=O + [CH2]C(C)Cl | 3.891 |
| methylthio | CSC(Cl)CCCC(C)=O | [CH2]C(Cl)SC + [CH2]CC(C)=O | 3.902 |
| 4-chlorophenyl | CC(=O)CCCC(Cl)c1ccc(Cl)cc1 | [CH2]CC(C)=O + [CH2]C(Cl)c1ccc(Cl)cc1 | 3.907 |
| hydroxy | CC(=O)CCCC(O)Cl | [CH2]CC(C)=O + [CH2]C(O)Cl | 3.937 |